# Conformers (calculated, isolated molecules, atoms numbered as in the SMILES, hydrogens last, machine-learned potential, ±0.1 kcal/mol)

## CC(=O)/C=C\c1ccc(C)cc1

| conformer | shape | relative energy (kcal/mol) |
| --- | --- | --- |
| 1 | C1-C2-C4-C5 54°; C4-C5-C6-C7 -146° | 0.00 |
| 2 | C1-C2-C4-C5 -173°; C4-C5-C6-C7 175° | 0.07 |
| 3 | C1-C2-C4-C5 -174°; C4-C5-C6-C7 176° | 0.08 |
| 4 | C1-C2-C4-C5 165°; C4-C5-C6-C7 -171° | 0.10 |
| 5 | C1-C2-C4-C5 35°; C4-C5-C6-C7 44° | 0.17 |

## Cc1csc(Sc2cnccn2)c1

| conformer | shape | relative energy (kcal/mol) |
| --- | --- | --- |
| 1 | S4-C5-S6-C7 -88°; C5-S6-C7-C8 -2° | 0.00 |
| 2 | S4-C5-S6-C7 -85°; C5-S6-C7-C8 177° | 0.88 |

## Oc1ccc2ccccc2c1C(F)(F)F

| conformer | shape | relative energy (kcal/mol) |
| --- | --- | --- |
| 1 | H16-O1-C2-C3 180°; C10-C11-C12-F13 -180° | 0.00 |
| 2 | H16-O1-C2-C3 -1°; C10-C11-C12-F13 59° | 3.73 |

## c1ccc2nc(/N=N/c3cc[nH]n3)cnc2c1

| conformer | shape | relative energy (kcal/mol) |
| --- | --- | --- |
| 1 | N5-C6-N7-N8 171°; N7-N8-C9-C10 0° | 0.00 |
| 2 | N5-C6-N7-N8 -35°; N7-N8-C9-C10 -3° | 1.97 |
| 3 | N5-C6-N7-N8 159°; N7-N8-C9-C10 175° | 3.45 |
| 4 | N5-C6-N7-N8 -35°; N7-N8-C9-C10 176° | 4.26 |

## O/N=C/[C@@H]1CNCN[C@@H]1C(F)F

| conformer | shape | relative energy (kcal/mol) |
| --- | --- | --- |
| 1 | H13-O1-N2-C3 179°; N2-C3-C4-C5 17°; N8-C9-C10-F11 -177°; C3 on C4 axial; C10 on C9 equatorial | 0.00 |
| 2 | H13-O1-N2-C3 180°; N2-C3-C4-C5 -126°; N8-C9-C10-F11 176°; C3 on C4 axial; C10 on C9 equatorial | 2.39 |
| 3 | H13-O1-N2-C3 179°; N2-C3-C4-C5 14°; N8-C9-C10-F11 -51°; C3 on C4 axial; C10 on C9 equatorial | 2.46 |
| 4 | H13-O1-N2-C3 179°; N2-C3-C4-C5 -117°; N8-C9-C10-F11 -48°; C3 on C4 axial; C10 on C9 equatorial | 3.30 |
| 5 | H13-O1-N2-C3 179°; N2-C3-C4-C5 -121°; N8-C9-C10-F11 163°; C3 on C4 equatorial; C10 on C9 axial | 3.57 |

## O/N=C/[C@@H]1CNCN[C@H]1C(F)F

| conformer | shape | relative energy (kcal/mol) |
| --- | --- | --- |
| 1 | H13-O1-N2-C3 -178°; N2-C3-C4-C5 110°; N8-C9-C10-F11 71°; C3 on C4 axial; C10 on C9 axial | 0.00 |
| 2 | H13-O1-N2-C3 179°; N2-C3-C4-C5 22°; N8-C9-C10-F11 68°; C3 on C4 equatorial; C10 on C9 equatorial | 0.21 |
| 3 | H13-O1-N2-C3 -180°; N2-C3-C4-C5 -120°; N8-C9-C10-F11 55°; C3 on C4 equatorial; C10 on C9 equatorial | 0.68 |
| 4 | H13-O1-N2-C3 -178°; N2-C3-C4-C5 112°; N8-C9-C10-F11 173°; C3 on C4 axial; C10 on C9 axial | 1.77 |
| 5 | H13-O1-N2-C3 179°; N2-C3-C4-C5 8°; N8-C9-C10-F11 175°; C3 on C4 axial; C10 on C9 axial | 2.09 |